Effects of one substituent (computed, gas phase, 298.15 K, from a machine-learned potential, ±2 kJ/mol)

**Bond dissociation enthalpy**

substituent,molecule,product,bond dissociation enthalpy (kJ/mol)
methoxycarbonyl,COC(=O)CC(O)(OC)OC,[CH2]OC(O)(CC(=O)OC)OC + [H],403
4-cyanophenyl,COC(O)(Cc1ccc(C#N)cc1)OC,[CH2]OC(O)(Cc1ccc(C#N)cc1)OC + [H],403
methoxy,COCC(O)(OC)OC,[CH2]OC(O)(COC)OC + [H],404
tert-butyl,COC(O)(CC(C)(C)C)OC,[CH2]OC(O)(CC(C)(C)C)OC + [H],404
H,COC(C)(O)OC,[CH2]OC(C)(O)OC + [H],405
methylsulfonyl,COC(O)(CS(C)(=O)=O)OC,[CH2]OC(O)(CS(C)(=O)=O)OC + [H],406
fluoromethyl,COC(O)(CCF)OC,[CH2]OC(O)(CCF)OC + [H],410
2-thienyl,COC(O)(Cc1cccs1)OC,[CH2]OC(O)(Cc1cccs1)OC + [H],411

substituent,molecule,product,bond dissociation enthalpy (kJ/mol)
vinyl,C=CN1CCC(SC)CC1,C=CN1[CH]CC(SC)CC1 + [H],381
methylthio,CSC1CCN(SC)CC1,CSC1C[CH]N(SC)CC1 + [H],384
hydroxymethyl,CSC1CCN(CO)CC1,CSC1C[CH]N(CO)CC1 + [H],389
mercapto,CSC1CCN(S)CC1,CSC1C[CH]N(S)CC1 + [H],392
formyl,CSC1CCN(C=O)CC1,CSC1C[CH]N(C=O)CC1 + [H],393
hydroxy,CSC1CCN(O)CC1,CSC1C[CH]N(O)CC1 + [H],395
cyano,CSC1CCN(C#N)CC1,CSC1C[CH]N(C#N)CC1 + [H],396
fluoro,CSC1CCN(F)CC1,CSC1C[CH]N(F)CC1 + [H],402

**Oxime formation with NO**

substituent,molecule,product,reaction enthalpy (kJ/mol)
propynyl,CC#CCC(C=O)C(=O)O,CC#CCC(C=NO)C(=O)O + O,-58
dihydroxyboryl,O=CC(CB(O)O)C(=O)O,O=C(O)C(C=NO)CB(O)O + O,-58
isopropyl,CC(C)CC(C=O)C(=O)O,CC(C)CC(C=NO)C(=O)O + O,-57
4-fluorophenyl,O=CC(Cc1ccc(F)cc1)C(=O)O,O=C(O)C(C=NO)Cc1ccc(F)cc1 + O,-56
H,CC(C=O)C(=O)O,CC(C=NO)C(=O)O + O,-55
4-cyanophenyl,N#Cc1ccc(CC(C=O)C(=O)O)cc1,N#Cc1ccc(CC(C=NO)C(=O)O)cc1 + O,-53
propargyl,C#CCCC(C=O)C(=O)O,C#CCCC(C=NO)C(=O)O + O,-52
chloromethyl,O=CC(CCCl)C(=O)O,O=C(O)C(C=NO)CCCl + O,-52